Calculated isomers of C13H13NO (isolated molecules, 298.15 K, ±3 kJ/mol)

isomer                       enthalpy above the lowest of these (kJ/mol)
CCc1occc1/N=C/c1ccccc1       40.8
C=C[C@@H](O)Cc1cccc2ccncc12  9.1
COc1ccccc1Nc1ccccc1          0.0